Calculated positions (Å), a relaxed molecule. Atoms in the order of the SMILES, hydrogens last

Positions:
C1 3.213 1.287 0.562
S2 2.050 0.628 -0.587
O3 1.177 1.691 -1.003
O4 2.756 -0.144 -1.562
C5 1.081 -0.503 0.397
C6 0.216 0.253 1.391
O7 0.634 0.485 2.503
C8 -1.135 0.760 0.920
C9 -1.837 -0.166 0.001
C10 -2.113 -0.133 -1.325
C11 -2.748 -1.379 -1.636
C12 -2.801 -2.073 -0.474
O13 -2.247 -1.352 0.539
H14 3.879 0.492 0.884
H15 3.764 2.049 0.013
H16 2.683 1.723 1.404
H17 1.768 -1.165 0.918
H18 0.497 -1.055 -0.338
H19 -0.939 1.688 0.381
H20 -1.725 0.987 1.807
H21 -1.876 0.674 -1.996
H22 -3.113 -1.710 -2.592
H23 -3.186 -3.039 -0.207

Bonds of each atom but hydrogen, with their lengths:
C1: S2 1.763, H14 1.086, H15 1.089, H16 1.086
S2: C1 1.763, O3 1.437, O4 1.430, C5 1.785
O3: S2 1.437
O4: S2 1.430
C5: S2 1.785, C6 1.519, H17 1.087, H18 1.089
C6: C5 1.519, O7 1.210, C8 1.518
O7: C6 1.210
C8: C6 1.518, C9 1.481, H19 1.091, H20 1.089
C9: C8 1.481, C10 1.355, O13 1.365
C10: C9 1.355, C11 1.433, H21 1.076
C11: C10 1.433, C12 1.355, H22 1.076
C12: C11 1.355, O13 1.361, H23 1.074
O13: C9 1.365, C12 1.361

Double bonds: S2=O3, S2=O4, C6=O7
Aromatic bonds: C9:C10, C9:O13, C10:C11, C11:C12, C12:O13

SMILES: CS(=O)(=O)CC(=O)Cc1ccco1